Proton affinity by substituent, calculated (isolated molecules, 298.15 K, ±2 kJ/mol)

substituent	molecule	product	proton affinity (kJ/mol)
acetoxy	CC(=O)Nc1ccc(OC(C)=O)nc1	CC(=O)Nc1ccc(OC(C)=O)[nH+]c1	956.0
carboxy	CC(=O)Nc1ccc(C(=O)O)nc1	CC(=O)Nc1ccc(C(=O)O)[nH+]c1	935.8
ethyl	CCc1ccc(NC(C)=O)cn1	CCc1ccc(NC(C)=O)c[nH+]1	967.7
methoxycarbonyl	COC(=O)c1ccc(NC(C)=O)cn1	COC(=O)c1ccc(NC(C)=O)c[nH+]1	961.9
nitro	CC(=O)Nc1ccc([N+](=O)[O-])nc1	CC(=O)Nc1ccc([N+](=O)[O-])[nH+]c1	896.5
hydroxy	CC(=O)Nc1ccc(O)nc1	CC(=O)Nc1ccc(O)[nH+]c1	930.7
vinyl	C=Cc1ccc(NC(C)=O)cn1	C=Cc1ccc(NC(C)=O)c[nH+]1	958.1
methoxy	COc1ccc(NC(C)=O)cn1	COc1ccc(NC(C)=O)c[nH+]1	949.2
formyl	CC(=O)Nc1ccc(C=O)nc1	CC(=O)Nc1ccc(C=O)[nH+]c1	932.3
benzyl	CC(=O)Nc1ccc(Cc2ccccc2)nc1	CC(=O)Nc1ccc(Cc2ccccc2)[nH+]c1	985.3
dimethylamino	CC(=O)Nc1ccc(N(C)C)nc1	CC(=O)Nc1ccc(N(C)C)[nH+]c1	985.9
bromo	CC(=O)Nc1ccc(Br)nc1	CC(=O)Nc1ccc(Br)[nH+]c1	926.2